Bond strengths (calculated, gas phase, 298.15 K, some bonds left out, machine-learned potential, ±0.02 eV):

N#Cc1nccc([N+](=O)[O-])n1:

bond	radicals formed	bond dissociation enthalpy (eV)
C-C	[C]#N + O=[N+]([O-])c1ccn[c]n1	5.367
C-H	N#Cc1n[c]cc([N+](=O)[O-])n1 + hydrogen atom, [H]	4.750
C-H	N#Cc1nc[c]c([N+](=O)[O-])n1 + hydrogen atom, [H]	5.098
C-N	N#Cc1n[c]ccn1 + O=[N+][O-]	2.694

NC(=O)c1ccnc(-c2ccccc2)n1:

bond	radicals formed	bond dissociation enthalpy (eV)
C-N	amino radical, [NH2] + O=[C]c1ccnc(-c2ccccc2)n1	4.578
C-C	N[C]=O + [c]1ccnc(-c2ccccc2)n1	4.234
C-C	NC(=O)c1ccn[c]n1 + phenyl radical, [c]1ccccc1	5.108
C-H	NC(=O)c1[c]cnc(-c2ccccc2)n1 + hydrogen atom, [H]	5.085
C-H	NC(=O)c1c[c]nc(-c2ccccc2)n1 + hydrogen atom, [H]	4.633
C-H	NC(=O)c1ccnc(-c2[c]cccc2)n1 + hydrogen atom, [H]	4.904
C-H	NC(=O)c1ccnc(-c2c[c]ccc2)n1 + hydrogen atom, [H]	4.890
C-H	NC(=O)c1ccnc(-c2cc[c]cc2)n1 + hydrogen atom, [H]	4.895

NC(=O)c1ccnc(Br)n1:

bond	radicals formed	bond dissociation enthalpy (eV)
C-N	amino radical, [NH2] + O=[C]c1ccnc(Br)n1	4.636
C-C	N[C]=O + Brc1n[c]ccn1	4.299
C-Br	NC(=O)c1ccn[c]n1 + bromine atom, [Br]	3.379
C-H	NC(=O)c1[c]cnc(Br)n1 + hydrogen atom, [H]	5.103
C-H	NC(=O)c1c[c]nc(Br)n1 + hydrogen atom, [H]	4.696

NC(=O)c1ccnc(Cc2ccccc2)n1:

bond	radicals formed	bond dissociation enthalpy (eV)
C-N	amino radical, [NH2] + O=[C]c1ccnc(Cc2ccccc2)n1	4.590
C-C	N[C]=O + [c]1ccnc(Cc2ccccc2)n1	4.262
C-C	NC(=O)c1ccn[c]n1 + benzyl radical, [CH2]c1ccccc1	3.924
C-C	[CH2]c1nccc(C(N)=O)n1 + phenyl radical, [c]1ccccc1	4.046
N-H	[NH]C(=O)c1ccnc(Cc2ccccc2)n1 + hydrogen atom, [H]	5.064
C-H	NC(=O)c1[c]cnc(Cc2ccccc2)n1 + hydrogen atom, [H]	5.076
C-H	NC(=O)c1c[c]nc(Cc2ccccc2)n1 + hydrogen atom, [H]	4.649
C-H	NC(=O)c1ccnc([CH]c2ccccc2)n1 + hydrogen atom, [H]	3.573
C-H	NC(=O)c1ccnc(Cc2[c]cccc2)n1 + hydrogen atom, [H]	4.890
C-H	NC(=O)c1ccnc(Cc2c[c]ccc2)n1 + hydrogen atom, [H]	4.882
C-H	NC(=O)c1ccnc(Cc2cc[c]cc2)n1 + hydrogen atom, [H]	4.896